Calculated reaction thermochemistry (gas phase, 298.15 K, machine-learned potential, ±0.04 eV):

| reaction | ΔH (eV) | ΔG (eV) |
| --- | --- | --- |
| C#Cc1cccc2ccc(N(C)C)cc12 + ClCl → C#Cc1cccc2c(Cl)cc(N(C)C)cc12 + Cl | -1.274 | -1.251 |
| C#Cc1cccc2ccc(N(C)C)cc12 + ClCl → C#Cc1cc(Cl)cc2ccc(N(C)C)cc12 + Cl | -1.266 | -1.244 |
| C#Cc1cccc2ccc(N(C)C)cc12 + C → C#C + Cc1cccc2ccc(N(C)C)cc12 | 0.383 | 0.397 |
| C#Cc1cccc2ccc(N(C)C)cc12 + ClCl → C#Cc1cccc2ccc(N(C)CCl)cc12 + Cl | -1.434 | -1.391 |
| C#Cc1cccc2ccc(N(C)C)cc12 + O[N+](=O)[O-] → C#Cc1cccc2c([N+](=O)[O-])cc(N(C)C)cc12 + O | -1.185 | -1.125 |
| C#Cc1cccc2ccc(N(C)C)cc12 + O[N+](=O)[O-] → C#Cc1ccc([N+](=O)[O-])c2ccc(N(C)C)cc12 + O | -1.184 | -1.128 |
| C#Cc1cccc2ccc(N(C)C)cc12 + [H][H] → C=Cc1cccc2ccc(N(C)C)cc12 | -1.679 | -1.278 |